# Bonds broken and formed, computed (isolated molecules, 298.15 K, bond dissociation enthalpies in kcal/mol, from a machine-learned potential, ±0.5 kcal/mol)

CC(C)c1ccnc(F)c1 + Br → CC(C)c1ccnc(Br)c1 + F
Broken: C-F in CC(C)c1ccnc(F)c1 126.4, Br-H in Br 87.2
Formed: C-Br in CC(C)c1ccnc(Br)c1 77.8, F-H in F 136.3
ΔH = 213.6 - 214.1 = -0.5 kcal/mol

CC(C)c1ccncc1 + N → CC(CN)c1ccncc1 + [H][H]
Broken: C-H in CC(C)c1ccncc1 101.7, N-H in N 107.2
Formed: C-N in CC(CN)c1ccncc1 86.6, H-H in [H][H] 104.1
ΔH = 208.9 - 190.7 = 18.2 kcal/mol

CCc1cc(C#N)ccn1 + OO → CCc1cc(C#N)cc(O)n1 + O
Broken: C-H in CCc1cc(C#N)ccn1 107.6, O-O in OO 50.1
Formed: C-O in CCc1cc(C#N)cc(O)n1 115.2, H-O in O 118.6
ΔH = 157.7 - 233.8 = -76.1 kcal/mol

CCc1cc(C(=O)OC)ccn1 + Cl → CCCl + COC(=O)c1ccncc1
Broken: C-C in CCc1cc(C(=O)OC)ccn1 99.5, Cl-H in Cl 103.0
Formed: C-Cl in CCCl 84.7, C-H in COC(=O)c1ccncc1 107.7
ΔH = 202.5 - 192.4 = 10.1 kcal/mol

CCc1cc(C(C)(C)C)ccn1 + S → CC(C)(C)S + CCc1ccccn1
Broken: C-C in CCc1cc(C(C)(C)C)ccn1 98.5, S-H in S 90.9
Formed: C-S in CC(C)(C)S 73.0, C-H in CCc1ccccn1 111.7
ΔH = 189.4 - 184.7 = 4.7 kcal/mol

CCc1cc(C(N)=O)ccn1 + ClCl → CCc1cc(Cl)ccn1 + NC(=O)Cl
Broken: C-C in CCc1cc(C(N)=O)ccn1 98.9, Cl-Cl in ClCl 57.8
Formed: C-Cl in CCc1cc(Cl)ccn1 96.1, C-Cl in NC(=O)Cl 84.4
ΔH = 156.7 - 180.5 = -23.8 kcal/mol

CCc1cc(C2CC2)ccn1 + C → CCC + c1cc(C2CC2)ccn1
Broken: C-C in CCc1cc(C2CC2)ccn1 98.8, C-H in C 104.7
Formed: C-C in CCC 89.0, C-H in c1cc(C2CC2)ccn1 107.2
ΔH = 203.5 - 196.2 = 7.3 kcal/mol